Proton affinities (calculated, gas phase, 298.15 K, machine-learned potential, ±2 kJ/mol):

CC(=O)CC=NCS:

ion formed,atom,proton affinity (kJ/mol)
CC(=O)CC=[NH+]CS,N,949
CC(=O)CC=NC[SH2+],S,829

CC(C)(C)C1CC(C(F)(F)F)CCC1=O:

ion formed,atom,proton affinity (kJ/mol)
CC(C)(C)C1CC(C(F)(F)F)CCC1=[OH+],O,832